## Bond strengths of Nc1ncc(Br)nn1 (calculated, gas phase, 298.15 K, machine-learned potential, ±1.9 kJ/mol)

| bond | radicals formed | bond dissociation enthalpy (kJ/mol) |
| --- | --- | --- |
| C-N | amino radical ([NH2]) + Brc1cn[c]nn1 | 473 |
| C-H | Nc1n[c]c(Br)nn1 + hydrogen atom ([H]) | 445 |
| N-H | [NH]c1ncc(Br)nn1 + hydrogen atom ([H]) | 433 |
| C-Br | Nc1nc[c]nn1 + bromine atom ([Br]) | 327 |